## Geometry (computed, gas phase, Å, at the energy minimum)

19
C6H10N2O
H -0.337 2.257 0.541
H -0.482 -2.438 -2.243
H 2.834 1.670 -1.043
C -0.729 -1.943 -0.286
C 0.029 -1.233 0.826
H -0.583 -1.279 1.722
C -0.649 1.229 0.662
C -1.927 0.965 0.959
H -2.638 1.769 1.082
H 0.967 -1.756 0.999
H 1.140 2.128 -1.248
C 0.366 0.187 0.443
H 0.849 -1.571 -1.537
O -1.860 -2.369 -0.147
N 1.509 0.377 -0.105
H -2.298 -0.046 1.060
N -0.018 -2.069 -1.434
C 1.869 1.718 -0.547
H 1.957 2.405 0.297

Structure: C=C/C(CC(N)=O)=N\C